## Calculated geometry (gas phase, Å, at the energy minimum)

23
C10H11FO
C -0.39 2.82 -1.62
H -1.74 -1.10 -1.08
C 2.04 -1.83 0.12
H -0.73 -0.50 2.46
H -0.03 3.09 -2.61
C 0.80 -1.48 -0.41
C -0.79 1.37 -1.59
C -0.21 -1.00 0.42
C -1.61 0.93 -0.39
C -1.55 -0.58 -0.14
O -0.50 0.60 -2.48
H -1.21 3.46 -1.32
F 1.49 -1.09 3.61
C 2.29 -1.70 1.48
H -1.29 1.48 0.49
H -2.64 1.24 -0.59
H -2.34 -0.85 0.56
H 2.81 -2.20 -0.53
H 0.42 2.97 -0.90
H 0.62 -1.57 -1.47
H 3.24 -1.96 1.92
C 0.03 -0.87 1.79
C 1.27 -1.22 2.29
SMILES: CC(=O)CCc1cccc(F)c1

25
C10H11NO3
H 1.83 -0.26 1.38
H -3.70 -0.30 1.98
H -4.30 0.33 0.41
C 2.03 1.51 -1.50
C 2.27 1.09 -0.21
C -1.30 -1.29 1.10
H -2.94 1.10 1.25
C 1.59 0.03 0.37
C 0.63 -0.65 -0.37
O -2.58 -0.98 -0.89
N 3.29 1.79 0.59
H -0.97 -0.54 1.83
H -1.72 -2.11 1.69
C 0.38 -0.23 -1.68
C -2.45 -0.73 0.29
O 3.50 1.39 1.73
O 3.86 2.74 0.07
H 0.54 -2.37 0.88
C 1.07 0.83 -2.24
C -0.14 -1.78 0.25
H -0.38 -0.75 -2.26
H 0.87 1.14 -3.26
C -3.42 0.15 1.02
H 2.59 2.34 -1.91
H -0.52 -2.44 -0.52
SMILES: CC(=O)CCc1cccc([N+](=O)[O-])c1

28
C11H13NO3
H -1.38 -1.64 -3.19
H 1.30 1.80 -1.24
C -1.62 0.31 2.27
O 1.13 -1.13 4.16
O 0.78 0.81 -3.63
C -1.07 -0.71 -3.67
H 2.49 1.33 -0.02
C 1.87 -0.26 -1.33
O -1.05 -0.94 4.65
H 0.14 -1.47 -1.56
C 0.47 0.80 0.46
H -2.42 0.11 2.98
C 0.22 -0.15 -3.12
N 0.72 -0.78 -2.02
H -1.05 1.68 -0.77
H -0.71 -1.39 5.44
H -1.86 0.03 -3.54
H 2.64 -0.05 -2.07
C 0.72 0.17 1.68
C -0.84 1.19 0.17
H 2.24 -1.04 -0.66
C 1.57 1.02 -0.53
H 1.72 -0.14 1.95
C 0.02 -0.76 3.85
H -0.95 -0.88 -4.73
C -0.32 -0.08 2.58
H -2.89 1.25 0.82
C -1.88 0.94 1.07
SMILES: CC(=O)NCCc1cccc(C(=O)O)c1

28
C11H12F3NO
C 0.64 0.26 -2.39
H 1.05 -0.71 -2.67
H 1.04 -2.22 3.13
H 2.79 -2.68 1.44
H -1.02 -0.81 -1.62
H 2.50 0.97 -1.60
C 1.14 -1.59 2.26
F -1.94 0.10 2.49
C -1.59 1.12 -1.90
H -3.71 1.28 -1.98
F -0.98 -1.18 3.93
H 3.01 -1.25 -0.55
C 1.40 0.06 -0.01
C 0.30 -0.50 2.07
H -0.24 1.17 0.83
H -3.16 -0.25 -1.27
H 1.08 1.89 -1.07
C 1.46 0.88 -1.26
H 0.67 0.91 -3.26
O -1.26 2.25 -2.21
C 0.42 0.32 0.96
C -2.96 0.81 -1.34
C 2.25 -1.03 0.19
H -3.04 1.25 -0.35
F -0.44 0.90 3.82
C -0.76 -0.18 3.08
N -0.75 0.06 -2.03
C 2.12 -1.85 1.31
SMILES: CC(=O)NCCc1cccc(C(F)(F)F)c1

28
C11H13NO3
C -0.63 -0.38 -1.58
O 2.57 0.17 -0.87
C -2.34 0.24 0.54
H -2.99 0.51 1.36
C -0.27 -0.69 -0.27
C -1.87 0.20 -1.82
H 1.02 -1.44 -2.43
C -1.10 -0.34 0.79
C 0.40 -0.57 -2.66
H 2.13 0.45 -3.45
H -1.42 -0.59 2.82
O 1.56 2.17 -0.93
C -2.73 0.48 -0.77
H 1.52 -1.21 4.33
H -0.09 -0.76 -3.62
C 1.29 0.67 -2.80
H -2.16 0.44 -2.84
C 0.59 -0.42 2.60
H -3.69 0.93 -0.97
H 0.68 -1.16 -0.06
C 1.81 1.12 -1.45
C 0.71 -0.53 4.10
H 2.64 0.39 0.07
O 1.56 -0.22 1.90
H 0.98 0.45 4.49
H 0.73 1.51 -3.21
H -0.20 -0.87 4.59
N -0.69 -0.55 2.13
SMILES: CC(=O)Nc1cccc(CCC(=O)O)c1

37
C14H21NO
O 2.42 2.38 1.53
C -0.49 0.69 -1.03
C 0.22 1.46 -3.20
H 4.65 4.11 -0.14
H -2.57 -0.90 2.29
H -0.71 -4.21 0.26
N 2.58 2.78 -0.71
C -0.67 0.74 -2.41
H 1.98 2.69 -3.23
H 3.13 3.26 -1.39
H -1.60 0.41 0.77
H -2.48 -2.50 3.02
H -1.48 -4.43 1.83
H 3.95 4.59 1.42
C -1.69 -2.43 1.01
C 0.58 1.36 -0.44
H -2.38 -0.23 -0.67
C -3.01 -2.75 0.32
C 4.22 3.75 0.78
H 0.14 -1.36 0.63
H -3.58 -3.47 0.91
H -1.02 -1.52 2.87
H 0.04 -3.54 1.71
H -2.85 -3.17 -0.67
H -0.62 -2.01 -0.81
C -1.96 -1.80 2.38
H 0.08 1.51 -4.27
H 4.96 3.15 1.32
C -1.42 -0.12 -0.16
C -0.91 -3.73 1.21
C 2.98 2.90 0.59
C -0.83 -1.50 0.14
H -1.50 0.22 -2.86
C 1.47 2.08 -1.23
C 1.29 2.13 -2.62
H 0.73 1.33 0.63
H -3.63 -1.86 0.21
SMILES: CC(=O)Nc1cccc(CCC(C)(C)C)c1